Calculated deprotonation enthalpies (isolated molecules, 298.15 K, from a machine-learned potential, ±0.02 eV):

**CCNc1cccc(S(C)(=O)=O)c1**

ion formed,atom,deprotonation enthalpy (eV)
CC[N-]c1cccc(S(C)(=O)=O)c1,N,15.250
[CH2-]S(=O)(=O)c1cccc(NCC)c1,C,15.864

**CCNc1cccc(SC)c1**

ion formed,atom,deprotonation enthalpy (eV)
CC[N-]c1cccc(SC)c1,N,15.622

**CCc1cccc(NC)c1**

ion formed,atom,deprotonation enthalpy (eV)
CCc1cccc([N-]C)c1,N,15.840